Acidities (computed, gas phase, 298.15 K, from a machine-learned potential, ±0.5 kcal/mol)

Cc1ncc(N)cn1:

| ion formed | atom | deprotonation enthalpy (kcal/mol) |
| --- | --- | --- |
| Cc1ncc([NH-])cn1 | N | 358.2 |

CC(O)C(=O)OCN:

| ion formed | atom | deprotonation enthalpy (kcal/mol) |
| --- | --- | --- |
| C[C-](O)C(=O)OCN | C | 367.9 |
| CC([O-])C(=O)OCN | O | 370.3 |

C[SiH2]NC(C)=O:

| ion formed | atom | deprotonation enthalpy (kcal/mol) |
| --- | --- | --- |
| C[SiH2][N-]C(C)=O | N | 354.6 |
| [CH2-]C(=O)N[SiH2]C | C | 372.6 |

CC(C)c1oc(Br)cc1CN:

| ion formed | atom | deprotonation enthalpy (kcal/mol) |
| --- | --- | --- |
| CC(C)c1oc(Br)cc1C[NH-] | N | 385.4 |

C#CN1CCN(C)CC1:

| ion formed | atom | deprotonation enthalpy (kcal/mol) |
| --- | --- | --- |
| [C-]#CN1CCN(C)CC1 | C | 381.0 |

OCCNc1cc[nH]c1:

| ion formed | atom | deprotonation enthalpy (kcal/mol) |
| --- | --- | --- |
| OCCNc1cc[n-]c1 | N | 353.9 |
| OCC[N-]c1cc[nH]c1 | N | 367.4 |
| [O-]CCNc1cc[nH]c1 | O | 371.1 |

CC(=O)c1cscc1O:

| ion formed | atom | deprotonation enthalpy (kcal/mol) |
| --- | --- | --- |
| CC(=O)c1cscc1[O-] | O | 345.2 |
| [CH2-]C(=O)c1cscc1O | C | 349.0 |

CN(C=CCC(=O)O)CC(=O)O:

| ion formed | atom | deprotonation enthalpy (kcal/mol) |
| --- | --- | --- |
| CN(C=CCC(=O)O)CC(=O)[O-] | O | 325.1 |
| CN(C=CCC(=O)[O-])CC(=O)O | O | 338.4 |
| CN(C=C[CH-]C(=O)O)CC(=O)O | C | 348.0 |
| CN(C=CCC(=O)O)[CH-]C(=O)O | C | 348.2 |

COc1cccn1CO:

| ion formed | atom | deprotonation enthalpy (kcal/mol) |
| --- | --- | --- |
| COc1cccn1C[O-] | O | 361.8 |

CCC(O)(CC(=O)O)OC:

| ion formed | atom | deprotonation enthalpy (kcal/mol) |
| --- | --- | --- |
| CCC(O)(CC(=O)[O-])OC | O | 332.5 |
| CCC(O)([CH-]C(=O)O)OC | C | 353.2 |